**Conformers (calculated, gas phase, atoms numbered as in the SMILES, hydrogens last, ±0.4 kJ/mol)**

**C=CCCO/C=C/Cc1ccccc1**

conformer: shape, relative energy (kJ/mol)
1: C1-C2-C3-C4 -120°; C2-C3-C4-O5 -63°; C3-C4-O5-C6 180°; C4-O5-C6-C7 1°; C6-C7-C8-C9 120°, 0.00
2: C1-C2-C3-C4 -120°; C2-C3-C4-O5 -65°; C3-C4-O5-C6 179°; C4-O5-C6-C7 -1°; C6-C7-C8-C9 -122°, 0.05
3: C1-C2-C3-C4 -117°; C2-C3-C4-O5 -175°; C3-C4-O5-C6 -179°; C4-O5-C6-C7 1°; C6-C7-C8-C9 122°, 0.38
4: C1-C2-C3-C4 -119°; C2-C3-C4-O5 -62°; C3-C4-O5-C6 179°; C4-O5-C6-C7 1°; C6-C7-C8-C9 3°, 1.70
5: C1-C2-C3-C4 2°; C2-C3-C4-O5 -69°; C3-C4-O5-C6 177°; C4-O5-C6-C7 2°; C6-C7-C8-C9 -117°, 3.20

**C=CCCO/C=C\Cc1ccccc1**

1: C1-C2-C3-C4 116°; C2-C3-C4-O5 62°; C3-C4-O5-C6 -172°; C4-O5-C6-C7 -164°; C6-C7-C8-C9 -100°, 0.00
2: C1-C2-C3-C4 -118°; C2-C3-C4-O5 59°; C3-C4-O5-C6 72°; C4-O5-C6-C7 -148°; C6-C7-C8-C9 -101°, 0.02
3: C1-C2-C3-C4 -127°; C2-C3-C4-O5 -63°; C3-C4-O5-C6 -75°; C4-O5-C6-C7 151°; C6-C7-C8-C9 -126°, 0.46
4: C1-C2-C3-C4 -115°; C2-C3-C4-O5 -176°; C3-C4-O5-C6 177°; C4-O5-C6-C7 163°; C6-C7-C8-C9 104°, 1.13
5: C1-C2-C3-C4 -112°; C2-C3-C4-O5 -179°; C3-C4-O5-C6 -77°; C4-O5-C6-C7 159°; C6-C7-C8-C9 -110°, 1.36

**c1nc2c([nH]1)CCCCO2**

1: differs in other angles, 0.00
2: differs in other angles, 6.29

**C#C[C@H]1C[C@@]2(Cl)CS[C@@]2(OC)C1**

1: S8-C9-O10-C11 -44°, 0.00
2: S8-C9-O10-C11 68°, 2.11
3: S8-C9-O10-C11 -34°, 8.15
4: S8-C9-O10-C11 66°, 10.85

**C[Si](C)(C)/C=C/C=C/c1ccc(F)cc1**

1: C1-Si2-C5-C6 -119°; C5-C6-C7-C8 -179°; C7-C8-C9-C10 2°, 0.00
2: C1-Si2-C5-C6 -119°; C5-C6-C7-C8 -27°; C7-C8-C9-C10 -14°, 13.36

**C[Si](C)(C)/C=C/C=C\c1ccc(F)cc1**

1: C1-Si2-C5-C6 0°; C5-C6-C7-C8 174°; C7-C8-C9-C10 142°, 0.00
2: C1-Si2-C5-C6 -2°; C5-C6-C7-C8 -176°; C7-C8-C9-C10 41°, 0.04
3: C1-Si2-C5-C6 -167°; C5-C6-C7-C8 170°; C7-C8-C9-C10 -39°, 4.38